# Vibrations (computed, gas phase, harmonic)

## NC/C=N/OC(=O)CCO, C5H10N2O3

Harmonic vibrations (cm^-1): 26, 40, 82, 86, 148, 167, 204, 230, 263, 321, 354, 412, 476, 531, 578, 690, 698, 836, 871, 885, 918, 946, 977, 988, 1013, 1079, 1107, 1159, 1173, 1197, 1222, 1266, 1344, 1384, 1396, 1397, 1403, 1438, 1458, 1477, 1514, 1679, 1695, 1819, 3029, 3038, 3058, 3074, 3107, 3113, 3116, 3510, 3585, 3799
Zero-point energy: 102.0 kcal/mol
Entropy at 298.15 K (vibrations below 60 cm^-1 counted as 60): 442.1 J/(mol K)
Rotational constants (GHz): 4.407, 0.486, 0.449

## NC/C=N\OC(=O)CCO, C5H10N2O3

Harmonic vibrations (cm^-1): 31, 66, 76, 124, 149, 181, 207, 268, 303, 322, 421, 511, 516, 538, 565, 613, 716, 810, 853, 892, 895, 928, 948, 992, 1007, 1077, 1108, 1117, 1167, 1219, 1235, 1268, 1331, 1378, 1394, 1400, 1403, 1434, 1450, 1492, 1512, 1666, 1688, 1813, 3034, 3071, 3073, 3112, 3118, 3123, 3171, 3511, 3600, 3809
Zero-point energy: 102.5 kcal/mol
Entropy at 298.15 K (vibrations below 60 cm^-1 counted as 60): 433.5 J/(mol K)
Rotational constants (GHz): 3.429, 0.589, 0.538

## NC/C=N/OC(=O)Cc1ccc([N+](=O)[O-])cc1, C10H11N3O4

Harmonic vibrations (cm^-1): 10, 16, 22, 54, 58, 77, 105, 130, 149, 200, 233, 241, 296, 323, 331, 378, 385, 417, 432, 488, 528, 588, 635, 642, 694, 702, 745, 781, 836, 837, 853, 870, 878, 898, 922, 943, 977, 986, 988, 1000, 1010, 1036, 1115, 1133, 1136, 1170, 1197, 1199, 1224, 1264, 1317, 1340, 1343, 1353, 1387, 1387, 1397, 1450, 1477, 1483, 1535, 1586, 1649, 1656, 1679, 1696, 1836, 3039, 3075, 3081, 3116, 3143, 3191, 3197, 3236, 3236, 3510, 3585
Zero-point energy: 133.1 kcal/mol
Entropy at 298.15 K (vibrations below 60 cm^-1 counted as 60): 547.7 J/(mol K)
Rotational constants (GHz): 0.910, 0.175, 0.166

## Nc1ccc(/C=N\OC(=O)CCCl)cc1, C10H11ClN2O2

Harmonic vibrations (cm^-1): 16, 36, 57, 91, 100, 114, 118, 155, 228, 237, 282, 303, 335, 395, 416, 441, 486, 532, 548, 555, 571, 582, 648, 719, 738, 766, 787, 828, 836, 846, 856, 907, 937, 970, 985, 990, 1027, 1032, 1089, 1094, 1155, 1170, 1184, 1206, 1229, 1291, 1304, 1324, 1338, 1365, 1379, 1397, 1459, 1473, 1501, 1556, 1620, 1653, 1671, 1681, 1817, 3084, 3114, 3125, 3154, 3172, 3177, 3179, 3189, 3259, 3583, 3691
Zero-point energy: 126.0 kcal/mol
Entropy at 298.15 K (vibrations below 60 cm^-1 counted as 60): 510.5 J/(mol K)
Rotational constants (GHz): 2.014, 0.162, 0.151

## Nc1ccc(/C=N/OC(=O)CCF)cc1, C10H11FN2O2

Harmonic vibrations (cm^-1): 20, 29, 48, 50, 84, 114, 130, 163, 224, 241, 245, 316, 368, 378, 395, 424, 442, 475, 521, 568, 582, 609, 650, 735, 737, 807, 817, 829, 846, 871, 944, 951, 983, 988, 991, 1032, 1057, 1088, 1097, 1106, 1146, 1175, 1195, 1234, 1245, 1316, 1317, 1337, 1352, 1361, 1376, 1441, 1470, 1479, 1528, 1562, 1621, 1656, 1666, 1675, 1829, 3070, 3086, 3113, 3120, 3146, 3172, 3178, 3189, 3208, 3578, 3685
Zero-point energy: 126.5 kcal/mol
Entropy at 298.15 K (vibrations below 60 cm^-1 counted as 60): 512.3 J/(mol K)
Rotational constants (GHz): 3.095, 0.163, 0.155

## Nc1ccc(/C=N\OC(=O)CCF)cc1, C10H11FN2O2

Harmonic vibrations (cm^-1): 18, 36, 65, 94, 111, 117, 134, 155, 231, 247, 282, 336, 378, 395, 416, 446, 486, 535, 550, 555, 580, 583, 649, 731, 738, 807, 817, 828, 845, 856, 912, 936, 969, 985, 990, 1031, 1059, 1090, 1096, 1104, 1155, 1194, 1206, 1229, 1233, 1312, 1321, 1334, 1358, 1365, 1384, 1441, 1464, 1473, 1527, 1556, 1620, 1653, 1670, 1681, 1816, 3081, 3088, 3122, 3148, 3154, 3172, 3179, 3189, 3260, 3583, 3691
Zero-point energy: 127.0 kcal/mol
Entropy at 298.15 K (vibrations below 60 cm^-1 counted as 60): 501.6 J/(mol K)
Rotational constants (GHz): 2.126, 0.202, 0.185